Bond lengths and angles (calculated, isolated molecules, atoms numbered as in the SMILES, hydrogens last)

CC(C)(C)S[C@@H]1CCCOC1:

| bond | length (Å) |
| --- | --- |
| C1-C2 | 1.523 |
| C2-C3 | 1.524 |
| C2-C4 | 1.526 |
| C2-S5 | 1.834 |
| S5-C6 | 1.813 |
| C6-C7 | 1.525 |
| C7-C8 | 1.526 |
| C8-C9 | 1.518 |
| C9-O10 | 1.417 |
| O10-C11 | 1.416 |
| C11-C6 | 1.524 |

| angle | value (degrees) |
| --- | --- |
| C1-C2-C3 | 110.7 |
| C1-C2-C4 | 109.9 |
| C1-C2-S5 | 111.6 |
| C3-C2-C4 | 109.7 |
| C3-C2-S5 | 110.6 |
| C4-C2-S5 | 104.1 |
| C2-S5-C6 | 103.7 |
| S5-C6-C7 | 110.2 |
| S5-C6-C11 | 110.6 |
| C7-C6-C11 | 109.6 |
| C6-C7-C8 | 109.9 |
| C7-C8-C9 | 110.2 |
| C8-C9-O10 | 111.3 |
| C9-O10-C11 | 111.3 |

NN[C@@H](Oc1nn[nH]n1)[C@@H]1[C@@H](F)[C@@H]1COC(F)(F)F:

| bond | length (Å) |
| --- | --- |
| N1-N2 | 1.423 |
| N2-C3 | 1.421 |
| C3-O4 | 1.466 |
| O4-C5 | 1.324 |
| C5:N6 | 1.354 |
| N6:N7 | 1.316 |
| N7:N8 | 1.309 |
| N8:N9 | 1.327 |
| C3-C10 | 1.497 |
| C10-C11 | 1.486 |
| C11-F12 | 1.362 |
| C11-C13 | 1.489 |
| C13-C14 | 1.492 |
| C14-O15 | 1.443 |
| O15-C16 | 1.336 |
| C16-F17 | 1.339 |
| C16-F18 | 1.320 |
| C16-F19 | 1.340 |
| N9:C5 | 1.327 |
| C13-C10 | 1.517 |

| angle | value (degrees) |
| --- | --- |
| N1-N2-C3 | 111.9 |
| N2-C3-O4 | 113.9 |
| N2-C3-C10 | 112.9 |
| O4-C3-C10 | 103.9 |
| C3-O4-C5 | 115.2 |
| O4-C5-N6 | 125.2 |
| O4-C5-N9 | 121.6 |
| N6-C5-N9 | 113.2 |
| C5-N6-N7 | 105.7 |
| N6-N7-N8 | 105.5 |
| N7-N8-N9 | 115.7 |
| N8-N9-C5 | 99.9 |
| C3-C10-C11 | 119.7 |
| C3-C10-C13 | 120.8 |

NN[C@@H](Oc1nn[nH]n1)[C@@H]1[C@@H](F)[C@H]1COC(F)(F)F:

| bond | length (Å) |
| --- | --- |
| N1-N2 | 1.422 |
| N2-C3 | 1.415 |
| C3-O4 | 1.464 |
| O4-C5 | 1.327 |
| C5:N6 | 1.352 |
| N6:N7 | 1.311 |
| N7:N8 | 1.312 |
| N8:N9 | 1.330 |
| C3-C10 | 1.503 |
| C10-C11 | 1.488 |
| C11-F12 | 1.368 |
| C11-C13 | 1.494 |
| C13-C14 | 1.496 |
| C14-O15 | 1.445 |
| O15-C16 | 1.333 |
| C16-F17 | 1.321 |
| C16-F18 | 1.343 |
| C16-F19 | 1.339 |
| N9:C5 | 1.325 |
| C13-C10 | 1.515 |

| angle | value (degrees) |
| --- | --- |
| N1-N2-C3 | 110.7 |
| N2-C3-O4 | 109.0 |
| N2-C3-C10 | 110.1 |
| O4-C3-C10 | 109.1 |
| C3-O4-C5 | 116.3 |
| O4-C5-N6 | 120.7 |
| O4-C5-N9 | 125.7 |
| N6-C5-N9 | 113.5 |
| C5-N6-N7 | 105.4 |
| N6-N7-N8 | 106.1 |
| N7-N8-N9 | 115.1 |
| N8-N9-C5 | 99.9 |
| C3-C10-C11 | 121.4 |
| C3-C10-C13 | 122.9 |

NN[C@@H](Oc1nn[nH]n1)[C@@H]1[C@H](F)[C@@H]1COC(F)(F)F:

| bond | length (Å) |
| --- | --- |
| N1-N2 | 1.423 |
| N2-C3 | 1.421 |
| C3-O4 | 1.471 |
| O4-C5 | 1.326 |
| C5:N6 | 1.354 |
| N6:N7 | 1.315 |
| N7:N8 | 1.309 |
| N8:N9 | 1.327 |
| C3-C10 | 1.503 |
| C10-C11 | 1.494 |
| C11-F12 | 1.366 |
| C11-C13 | 1.491 |
| C13-C14 | 1.493 |
| C14-O15 | 1.442 |
| O15-C16 | 1.336 |
| C16-F17 | 1.320 |
| C16-F18 | 1.339 |
| C16-F19 | 1.340 |
| N9:C5 | 1.328 |
| C13-C10 | 1.519 |

| angle | value (degrees) |
| --- | --- |
| N1-N2-C3 | 115.0 |
| N2-C3-O4 | 114.2 |
| N2-C3-C10 | 111.8 |
| O4-C3-C10 | 109.8 |
| C3-O4-C5 | 118.3 |
| O4-C5-N6 | 126.3 |
| O4-C5-N9 | 120.7 |
| N6-C5-N9 | 113.0 |
| C5-N6-N7 | 105.7 |
| N6-N7-N8 | 105.5 |
| N7-N8-N9 | 115.7 |
| N8-N9-C5 | 100.0 |
| C3-C10-C11 | 118.9 |
| C3-C10-C13 | 119.9 |

NN[C@@H](Oc1nn[nH]n1)[C@@H]1[C@H](F)[C@H]1COC(F)(F)F:

| bond | length (Å) |
| --- | --- |
| N1-N2 | 1.424 |
| N2-C3 | 1.420 |
| C3-O4 | 1.468 |
| O4-C5 | 1.323 |
| C5:N6 | 1.354 |
| N6:N7 | 1.316 |
| N7:N8 | 1.309 |
| N8:N9 | 1.327 |
| C3-C10 | 1.494 |
| C10-C11 | 1.491 |
| C11-F12 | 1.366 |
| C11-C13 | 1.488 |
| C13-C14 | 1.494 |
| C14-O15 | 1.444 |
| O15-C16 | 1.334 |
| C16-F17 | 1.341 |
| C16-F18 | 1.319 |
| C16-F19 | 1.341 |
| N9:C5 | 1.328 |
| C13-C10 | 1.512 |

| angle | value (degrees) |
| --- | --- |
| N1-N2-C3 | 112.1 |
| N2-C3-O4 | 113.7 |
| N2-C3-C10 | 112.8 |
| O4-C3-C10 | 103.9 |
| C3-O4-C5 | 115.3 |
| O4-C5-N6 | 125.2 |
| O4-C5-N9 | 121.6 |
| N6-C5-N9 | 113.1 |
| C5-N6-N7 | 105.7 |
| N6-N7-N8 | 105.5 |
| N7-N8-N9 | 115.7 |
| N8-N9-C5 | 99.9 |
| C3-C10-C11 | 119.3 |
| C3-C10-C13 | 117.6 |

Cc1cnnnc1[Si](C)(C)C:

| bond | length (Å) |
| --- | --- |
| C1-C2 | 1.498 |
| C2:C3 | 1.383 |
| C3:N4 | 1.334 |
| N4:N5 | 1.320 |
| N5:N6 | 1.323 |
| N6:C7 | 1.350 |
| C7-Si8 | 1.903 |
| Si8-C9 | 1.856 |
| Si8-C10 | 1.868 |
| Si8-C11 | 1.869 |
| C7:C2 | 1.398 |

| angle | value (degrees) |
| --- | --- |
| C1-C2-C3 | 121.1 |
| C1-C2-C7 | 124.0 |
| C3-C2-C7 | 114.9 |
| C2-C3-N4 | 123.4 |
| C3-N4-N5 | 119.2 |
| N4-N5-N6 | 121.1 |
| N5-N6-C7 | 121.6 |
| N6-C7-Si8 | 113.3 |
| N6-C7-C2 | 119.8 |
| Si8-C7-C2 | 126.8 |
| C7-Si8-C9 | 107.5 |
| C7-Si8-C10 | 108.2 |
| C7-Si8-C11 | 109.7 |
| C9-Si8-C10 | 110.8 |